# Computed proton affinities of NC(=O)C1CC=CCC1 (gas phase, 298.15 K, from a machine-learned potential, ±0.5 kcal/mol)

ion formed	atom	proton affinity (kcal/mol)
NC(=[OH+])C1CC=CCC1	O	217.1